Proton affinities (calculated, isolated molecules, 298.15 K, from a machine-learned potential, ±0.5 kcal/mol):

**C=CC(N)C(=O)NCF**

{"ion_formed": "C=CC([NH3+])C(=O)NCF", "atom": "N", "proton_affinity_kcal_per_mol": 218.5}
{"ion_formed": "C=CC(N)C(=[OH+])NCF", "atom": "O", "proton_affinity_kcal_per_mol": 214.4}

**COC(=O)C(C)CC#N**

{"ion_formed": "COC(=[OH+])C(C)CC#N", "atom": "O", "proton_affinity_kcal_per_mol": 196.4}
{"ion_formed": "COC(=O)C(C)CC#[NH+]", "atom": "N", "proton_affinity_kcal_per_mol": 195.9}
{"ion_formed": "C[OH+]C(=O)C(C)CC#N", "atom": "O", "proton_affinity_kcal_per_mol": 180.7}

**CCCNC(=O)NCO**

{"ion_formed": "CCCNC(=[OH+])NCO", "atom": "O", "proton_affinity_kcal_per_mol": 218.8}

**C#CC(C)CCN(C)C**

{"ion_formed": "C#CC(C)CC[NH+](C)C", "atom": "N", "proton_affinity_kcal_per_mol": 236.2}

**NC(=O)CC=CCS**

{"ion_formed": "NC(=[OH+])CC=CCS", "atom": "O", "proton_affinity_kcal_per_mol": 214.2}
{"ion_formed": "NC(=O)CC=CC[SH2+]", "atom": "S", "proton_affinity_kcal_per_mol": 193.7}

**N#CN1CCN(O)CC1**

{"ion_formed": "[NH+]#CN1CCN(O)CC1", "atom": "N", "proton_affinity_kcal_per_mol": 206.8}
{"ion_formed": "N#CN1CC[NH+](O)CC1", "atom": "N", "proton_affinity_kcal_per_mol": 205.1}
{"ion_formed": "N#C[NH+]1CCN(O)CC1", "atom": "N", "proton_affinity_kcal_per_mol": 192.8}
{"ion_formed": "N#CN1CCN([OH2+])CC1", "atom": "O", "proton_affinity_kcal_per_mol": 174.0}

**Fc1csc(Cl)n1**

{"ion_formed": "Fc1csc(Cl)[nH+]1", "atom": "N", "proton_affinity_kcal_per_mol": 201.1}

**Fc1ccc(F)nc1**

{"ion_formed": "Fc1ccc(F)[nH+]c1", "atom": "N", "proton_affinity_kcal_per_mol": 205.1}